Electron affinities of radicals (computed, gas phase, 298.15 K, machine-learned potential, ±2 kJ/mol)

radical: anion; electron affinity (kJ/mol)
- CC=CC(=O)[CH]N(C)C: CC=CC(=O)[CH-]N(C)C; 121
- CCCC([NH])(O)OC: CCCC([NH-])(O)OC; 175
- CC(=O)O[C](C#N)CN(C)C: CC(=O)O[C-](C#N)CN(C)C; 179
- [CH2]C(=O)OC(C#N)CN(C)C: [CH2-]C(=O)OC(C#N)CN(C)C; 226
- CC#C[C]1CCC(C#N)C1=O: CC#C[C-]1CCC(C#N)C1=O; 228
- CCCC(N)([O])OC: CCCC(N)([O-])OC; 251
- CC([O])CP(C)(C)=O: CC([O-])CP(C)(C)=O; 256
- CC#CC1CC[C](C#N)C1=O: CC#CC1CC[C-](C#N)C1=O; 270
- C#CCCC(=O)OC(=O)CS([CH2])(=O)=O: C#CCCC(=O)OC(=O)CS([CH2-])(=O)=O; 280
- [NH]C(=S)CN: [NH-]C(=S)CN; 281
- Fc1cnoc1[S]: Fc1cnoc1[S-]; 283
- C#CC[CH]C(=O)OC(=O)CS(C)(=O)=O: C#CC[CH-]C(=O)OC(=O)CS(C)(=O)=O; 283
- COC(=O)c1ccc(C([NH])=O)o1: COC(=O)c1ccc(C([NH-])=O)o1; 319
- C#Cc1cccc2ncc(CN)c(B([O])O)c12: C#Cc1cccc2ncc(CN)c(B([O-])O)c12; 346
- [C]#Cc1cccc2ncc(CN)c(B(O)O)c12: [C-]#Cc1cccc2ncc(CN)c(B(O)O)c12; 357
- N#CC([O])(O)CCO: N#CC([O-])(O)CCO; 364
- C#CCCC(=O)OC(=O)[CH]S(C)(=O)=O: C#CCCC(=O)OC(=O)[CH-]S(C)(=O)=O; 366
- [C]#CCCC(=O)OC(=O)CS(C)(=O)=O: [C-]#CCCC(=O)OC(=O)CS(C)(=O)=O; 378